## Calculated reaction enthalpies from bond strengths (gas phase, 298.15 K, bond dissociation enthalpies in kJ/mol, ±2 kJ/mol)

N#Cc1cnncn1 + ammonia, N -> Nc1cnncn1 + hydrogen cyanide, C#N
Broken: C-C in N#Cc1cnncn1 502.6, N-H in ammonia, N 448.6
Formed: C-N in Nc1cnncn1 447.3, C-H in hydrogen cyanide, C#N 528.3
ΔH = 951.2 - 975.6 = -24.4 kJ/mol

N#Cc1cnnnc1 + hydrogen peroxide, OO -> N#CO + Oc1cnnnc1
Broken: C-C in N#Cc1cnnnc1 530.4, O-O in hydrogen peroxide, OO 209.5
Formed: C-O in N#CO 491.9, C-O in Oc1cnnnc1 461.5
ΔH = 739.9 - 953.4 = -213.5 kJ/mol